Reaction enthalpies from bond strengths (computed, gas phase, 298.15 K, bond dissociation enthalpies in kcal/mol, ±0.5 kcal/mol)

CC(=O)Oc1cc(N)n[nH]1 + hydrogen, [H][H] -> methane, C + Nc1cc(OC=O)[nH]n1; broken C-C in CC(=O)Oc1cc(N)n[nH]1 96.0, H-H in hydrogen, [H][H] 104.1; formed C-H in methane, C 104.7, C-H in Nc1cc(OC=O)[nH]n1 100.0; ΔH 200.1 - 204.7 = -4.6 kcal/mol